**Computed bonds broken and formed (gas phase, 298.15 K, bond dissociation enthalpies in kcal/mol, machine-learned potential, ±0.6 kcal/mol)**

O=C(OCC(F)F)OCC(F)F + CCl (chloromethane) → COC(=O)OCC(F)F + FC(F)CCl; broken O-C in O=C(OCC(F)F)OCC(F)F 89.9, C-Cl in CCl (chloromethane) 83.6; formed O-C in COC(=O)OCC(F)F 89.6, C-Cl in FC(F)CCl 83.8; ΔH 173.5 - 173.4 = 0.1 kcal/mol

COC(=O)CCc1cccc(S(C)(=O)=O)c1 + OO (hydrogen peroxide) → CS(=O)(=O)c1cccc(CCC(=O)O)c1 + COO (methyl hydroperoxide); broken C-O in COC(=O)CCc1cccc(S(C)(=O)=O)c1 101.1, O-O in OO (hydrogen peroxide) 50.1; formed C-O in CS(=O)(=O)c1cccc(CCC(=O)O)c1 109.9, O-O in COO (methyl hydroperoxide) 44.1; ΔH 151.2 - 154.0 = -2.8 kcal/mol

CCCCCCCC#N + ClCl (chlorine) → CCCCCCCl + N#CCCl; broken C-C in CCCCCCCC#N 83.3, Cl-Cl in ClCl (chlorine) 57.8; formed C-Cl in CCCCCCCl 85.1, C-Cl in N#CCCl 71.1; ΔH 141.1 - 156.2 = -15.1 kcal/mol